Cube of single atoms of H and Li, H10Li8, computed:

Start (Å):
Li (1.69, -0.02, -0.06); H (3.11, -0.03, 0.06); H (3.27, 1.51, -0.02); H (3.21, 3.14, 0.02); Li (1.99, 3.32, -0.09); Li (0.40, 3.33, 0.02); H (0.00, 2.22, -0.08); H (-0.06, -0.08, 2.48); H (2.21, -0.08, 3.31); H (3.46, 0.57, 3.28); Li (3.24, 2.11, 3.31); H (2.91, 3.36, 3.22); Li (1.32, 3.35, 3.32); H (0.04, 3.13, 3.40); Li (-0.05, 1.57, 3.32); Li (3.36, 0.06, 1.69); Li (3.27, 3.22, 1.72); H (0.00, 3.35, 1.71)

Relaxed: H8Li8 and H2 (hydrogen)
Energy released: 17.2 eV, ±2%

Heated to 2200 K, 1.5 ps at each temperature: H5Li5, H3Li3 and H2 (hydrogen)

---

Ladder of single atoms of C, Cl and Mg, C6Cl6Mg5:

Start (Å):
C 0.04 0.01 0.02
Cl 0.02 2.11 -0.00
Mg 0.04 4.26 -0.01
C 0.08 6.43 -0.05
Cl 0.14 8.41 -0.02
Mg 0.02 10.60 -0.02
C -0.03 12.72 0.09
Cl 4.47 0.11 -0.01
Mg 4.31 2.11 -0.07
C 4.55 4.18 0.04
Cl 4.34 6.39 0.03
Mg 4.42 8.33 -0.05
C 4.45 10.52 -0.06
Cl 4.38 12.63 -0.04
Mg 2.25 2.45 -0.05
C 2.33 6.66 -0.00
Cl 2.33 10.76 0.05

Relaxed: C6Cl6Mg5
Energy released: 3075 kJ/mol, ±2%

---

Star of single atoms of H, H20:

Start (Å):
H (-0.33, 2.66, 0.07); H (-0.69, 1.59, -0.08); H (-0.99, 0.66, -0.00); H (-1.26, -0.29, 0.03); H (-1.70, -1.35, -0.01); H (-2.02, -2.45, 0.10); H (-0.90, -2.03, -0.11); H (0.01, -1.44, 0.02); H (0.77, -0.94, -0.01); H (1.60, -0.33, -0.00); H (2.52, 0.34, 0.08); H (3.31, 1.05, -0.09); H (1.62, 1.14, 0.01); H (0.61, 1.27, -0.10); H (-1.55, 1.04, -0.06); H (-2.68, 0.96, 0.11); H (-2.47, 0.39, 0.03); H (1.02, -2.03, 0.02); H (1.85, -2.75, -0.07); H (1.53, -1.36, 0.00)

Relaxed: 10 H2 (hydrogen)
Energy released: 2031 kJ/mol, ±2%

Relaxed positions (Å):
H (0.17, 4.74, -0.07); H (-0.32, 4.18, -0.01); H (-1.37, 1.40, 0.11); H (-3.07, -1.06, 0.31); H (-3.46, -1.65, 0.08); H (-1.60, -4.36, -0.51); H (-1.64, -4.10, 0.19); H (-0.34, -1.40, -0.33); H (0.36, -1.14, -0.28); H (3.52, -1.00, -0.42); H (5.38, 1.15, 0.23); H (4.86, 1.63, 0.03); H (1.87, 1.30, 0.46); H (1.59, 1.93, 0.20); H (-2.04, 1.71, 0.09); H (-5.23, 1.77, 0.28); H (-4.95, 1.09, 0.19); H (1.35, -4.02, -0.20); H (1.99, -4.38, -0.14); H (3.19, -1.65, -0.25)

---

Wheel of single atoms of C, H, N and O, C7H6N6O7:

Start (Å):
C (3.58, 0.01, 0.07); O (2.63, 2.23, 0.04); H (1.89, 3.09, -0.06); C (0.49, 3.56, 0.04); N (-0.64, 3.49, -0.04); O (-1.76, 3.11, -0.18); H (-2.74, 2.38, -0.21); C (-3.26, 1.29, -0.08); N (-3.67, -0.03, -0.03); O (-3.39, -1.23, -0.04); H (-2.66, -2.27, -0.09); C (-1.74, -3.22, 0.03); N (-0.68, -3.35, 0.13); O (0.58, -3.52, 0.05); H (1.78, -3.18, -0.10); C (2.64, -2.29, 0.00); N (3.28, -1.27, 0.03); O (-2.36, -0.02, 0.09); H (-1.22, 0.01, -0.03); C (0.03, 0.06, -0.08); N (1.27, 0.07, -0.01); O (2.51, 0.09, -0.04); H (0.10, -2.41, -0.04); C (-0.04, -1.17, 0.04); N (0.07, 1.26, 0.03); O (0.00, 2.35, -0.04)

Relaxed: CH2NO2, C2HNO, CHNO, CNO, CHN and 3 other small pieces
Energy released: 1205 kcal/mol, ±2%

Relaxed positions (Å):
C (7.48, -0.68, -0.06); O (0.45, 3.60, 2.00); H (-0.13, 4.31, 1.67); C (-1.83, 5.34, 0.68); N (-2.90, 5.28, 0.12); O (-3.97, 5.20, -0.44); H (-5.04, -0.51, -0.30); C (-4.25, -1.24, -0.37); N (-4.54, -2.47, -0.45); O (-3.78, -3.46, -0.55); H (-1.68, -3.33, -0.33); C (-0.65, -3.03, -0.30); N (0.44, -2.65, -0.26); O (1.58, -2.23, -0.22); H (3.48, -3.12, -0.19); C (4.52, -3.37, -0.15); N (5.65, -3.61, -0.10); O (-2.95, -0.86, -0.38); H (-2.90, 0.11, -0.29); C (-0.52, 1.40, -0.17); N (3.98, -0.29, 1.07); O (6.71, -0.35, -0.82); H (1.23, -0.06, -0.14); C (0.44, 0.67, -0.15); N (-1.48, 2.38, -0.18); O (-2.64, 1.97, -0.19)